Computed conformers (gas phase, atoms numbered as in the SMILES, hydrogens last, ±0.4 kJ/mol)

**O=C(NCC1CC1)OCC1CC1**

conformer,shape,relative energy (kJ/mol)
1,O1-C2-N3-C4 -12°; C2-N3-C4-C5 -89°; N3-C4-C5-C6 -152°; O1-C2-O8-C9 -5°; C2-O8-C9-C10 -94°,0.0
2,O1-C2-N3-C4 12°; C2-N3-C4-C5 80°; N3-C4-C5-C6 82°; O1-C2-O8-C9 -2°; C2-O8-C9-C10 -79°,0.7
3,O1-C2-N3-C4 -13°; C2-N3-C4-C5 -90°; N3-C4-C5-C6 -152°; O1-C2-O8-C9 -3°; C2-O8-C9-C10 -79°,0.9
4,O1-C2-N3-C4 8°; C2-N3-C4-C5 -169°; N3-C4-C5-C6 -82°; O1-C2-O8-C9 -2°; C2-O8-C9-C10 -80°,1.8
5,O1-C2-N3-C4 -10°; C2-N3-C4-C5 170°; N3-C4-C5-C6 81°; O1-C2-O8-C9 -1°; C2-O8-C9-C10 178°,3.0

**Nc1ccc2cccc(O)c2c1**

conformer,shape,relative energy (kJ/mol)
1,H13-N1-C2-C3 -160°; C8-C9-O10-H20 0°,0.0
2,H13-N1-C2-C3 161°; C8-C9-O10-H20 170°,6.1

**CCOc1occc1N(C)CF**

conformer,shape,relative energy (kJ/mol)
1,C1-C2-O3-C4 -173°; C2-O3-C4-O5 -77°; C7-C8-N9-C10 48°; C8-N9-C11-F12 -75°,0.0
2,C1-C2-O3-C4 67°; C2-O3-C4-O5 -113°; C7-C8-N9-C10 -115°; C8-N9-C11-F12 -71°,2.9
3,C1-C2-O3-C4 66°; C2-O3-C4-O5 -117°; C7-C8-N9-C10 -116°; C8-N9-C11-F12 -72°,2.9
4,C1-C2-O3-C4 -179°; C2-O3-C4-O5 -113°; C7-C8-N9-C10 -114°; C8-N9-C11-F12 -72°,3.2
5,C1-C2-O3-C4 -67°; C2-O3-C4-O5 109°; C7-C8-N9-C10 -21°; C8-N9-C11-F12 -72°,6.0